Distorted molecules, calculated positions (Å) and forces (meV/Å, ±9). Atoms in the order of the SMILES, hydrogens last

FC(F)(F)O/C=C/C=C/C=C\c1ccc(Cl)cc1:

Energy above the relaxed shape: 385 meV

Positions:
F1 -4.064 4.265 2.815
C2 -4.656 3.315 2.089
F3 -5.620 3.863 1.381
F4 -5.194 2.450 2.950
O5 -3.801 2.717 1.237
C6 -2.713 2.090 1.819
C7 -1.911 1.340 1.062
C8 -0.743 0.679 1.593
C9 0.086 -0.072 0.839
C10 1.237 -0.757 1.383
C11 2.159 -1.456 0.691
C12 2.251 -1.597 -0.769
C13 2.628 -2.828 -1.316
C14 2.725 -3.010 -2.688
C15 2.460 -1.939 -3.531
Cl16 2.578 -2.153 -5.244
C17 2.134 -0.778 -2.952
C18 2.018 -0.531 -1.643
H19 -2.569 2.267 2.875
H20 -2.143 1.226 0.011
H21 -0.530 0.805 2.649
H22 -0.133 -0.192 -0.215
H23 1.335 -0.736 2.463
H24 2.907 -1.998 1.258
H25 2.838 -3.660 -0.654
H26 3.006 -3.967 -3.103
H27 1.943 0.133 -3.689
H28 1.786 0.446 -1.244

Forces:
F1 15 8 -2
C2 -19 -20 8
F3 0 6 -9
F4 11 -4 -1
O5 -8 10 12
C6 -22 18 24
C7 11 -13 -25
C8 28 -14 -10
C9 -7 22 37
C10 12 -3 -6
C11 30 -66 12
C12 -12 -26 469
C13 11 -45 18
C14 115 -398 -85
C15 618 -2389 -120
Cl16 -54 193 182
C17 -1130 5219 -4282
C18 20 -523 2403
H19 -2 -1 -5
H20 2 2 -3
H21 -6 -3 -1
H22 -8 -8 -16
H23 -7 6 -10
H24 -10 11 13
H25 -12 24 -20
H26 10 -43 44
H27 407 -1955 1568
H28 7 -8 -194

Bond to hydrogen, length, relaxed length, force on H away from its neighbour:
C6–H19 1.080 1.080 -5
C7–H20 1.082 1.082 2
C8–H21 1.085 1.085 -3
C9–H22 1.083 1.083 18
C10–H23 1.085 1.085 -10
C11–H24 1.084 1.084 -6
C13–H25 1.084 1.084 -33
C14–H26 1.080 1.080 24
C17–H27 1.187 1.079 -2539
C18–H28 1.081 1.081 -80

NC(=O)[C@H](O)/C=C\C(=O)c1ccco1:

Energy above the relaxed shape: 2148 meV

Positions:
N1 -1.134 -1.497 2.550
C2 -0.799 -0.409 3.155
O3 -0.982 -0.190 4.341
C4 0.292 0.483 2.470
O5 0.758 1.377 3.321
C6 -0.500 1.241 1.368
C7 -0.517 0.915 0.028
C8 0.070 -0.262 -0.614
O9 0.388 -1.265 -0.011
C10 0.289 -0.255 -2.116
C11 0.871 -1.051 -2.825
C12 0.902 -0.383 -4.198
C13 0.344 0.821 -3.996
O14 0.060 1.004 -2.710
H15 -1.820 -2.248 2.913
H16 -0.729 -1.750 1.594
H17 1.064 -0.246 1.901
H18 0.346 1.139 4.155
H19 -0.848 2.138 1.763
H20 -1.037 1.651 -0.668
H21 1.134 -2.122 -2.666
H22 1.220 -0.840 -5.132
H23 0.272 1.654 -4.691

Forces:
N1 -2025 -4916 -3457
C2 3093 756 2024
O3 -942 721 496
C4 -1675 -2555 -4573
O5 1421 1326 1319
C6 2335 -2681 -1720
C7 -1404 2203 328
C8 -240 379 -979
O9 187 -919 559
C10 -3936 7965 7860
C11 4033 -6869 -8591
C12 166 -1728 982
C13 1182 262 -1229
O14 -967 -697 901
H15 1704 2287 -317
H16 -678 993 1813
H17 -1384 1608 1617
H18 -219 -1 852
H19 -970 1498 170
H20 783 -1115 952
H21 -142 1362 156
H22 -31 271 386
H23 -293 -152 449

Bond to hydrogen, length, relaxed length, force on H away from its neighbour:
N1–H15 1.080 1.003 -2779
N1–H16 1.069 1.011 -2114
C4–H17 1.205 1.092 -2624
O5–H18 0.960 0.971 834
C6–H19 1.040 1.084 1681
C7–H20 1.139 1.080 -1660
C11–H21 1.114 1.075 -1320
C12–H22 1.087 1.075 -455
C13–H23 1.087 1.074 -384

N#Cc1ccc(/N=C/C=C\c2cccs2)cc1:

Energy above the relaxed shape: 293 meV

Positions:
N1 2.511 -5.950 -2.108
C2 2.182 -5.044 -1.464
C3 1.777 -3.922 -0.671
C4 1.204 -4.204 0.622
C5 0.841 -3.037 1.362
C6 0.992 -1.737 0.870
N7 0.600 -0.672 1.697
C8 -0.008 0.317 1.149
C9 -0.382 1.465 1.942
C10 -0.985 2.593 1.507
C11 -1.423 3.006 0.189
C12 -2.030 4.217 -0.059
C13 -2.370 4.415 -1.419
C14 -2.016 3.351 -2.198
S15 -1.274 2.112 -1.281
C16 1.567 -1.540 -0.389
C17 1.959 -2.626 -1.155
H18 1.084 -5.130 0.964
H19 0.419 -3.172 2.348
H20 -0.259 0.294 0.087
H21 -0.136 1.389 2.992
H22 -1.182 3.350 2.257
H23 -2.221 4.934 0.726
H24 -2.852 5.300 -1.801
H25 -2.153 3.225 -3.258
H26 1.730 -0.534 -0.752
H27 2.411 -2.476 -2.125

Forces:
N1 -22 12 39
C2 98 5 -207
C3 -496 -1044 1181
C4 821 6633 -2331
C5 147 -1745 -216
C6 58 -250 -126
N7 -14 -46 35
C8 17 -19 -15
C9 -34 49 -35
C10 31 -51 -3
C11 8 -5 -7
C12 -20 4 -21
C13 15 -7 35
C14 2 -21 6
S15 -1 8 -7
C16 -5 29 -7
C17 -121 -113 262
H18 -459 -3566 1313
H19 -23 137 56
H20 -5 5 -4
H21 9 -3 20
H22 -9 15 24
H23 3 6 7
H24 -9 15 -11
H25 2 2 -5
H26 6 -4 4
H27 -1 -47 10

Bond to hydrogen, length, relaxed length, force on H away from its neighbour:
C4–H18 0.994 1.081 3828
C5–H19 1.081 1.081 43
C8–H20 1.092 1.092 5
C9–H21 1.081 1.081 22
C10–H22 1.084 1.084 29
C12–H23 1.080 1.080 9
C13–H24 1.078 1.078 20
C14–H25 1.076 1.076 4
C16–H26 1.082 1.082 -4
C17–H27 1.081 1.081 -16

CSC1=C[C@H](c2ccccc2)C1:

Energy above the relaxed shape: 6098 meV

Positions:
C1 0.877 3.635 2.154
S2 1.192 1.938 2.969
C3 1.104 1.034 1.421
C4 0.716 1.258 0.162
C5 1.050 -0.104 -0.316
C6 -0.117 -0.950 -0.879
C7 0.004 -1.770 -1.955
C8 -0.970 -2.527 -2.545
C9 -2.392 -2.484 -1.924
C10 -2.333 -1.345 -0.705
C11 -1.455 -0.663 -0.254
C12 1.406 -0.525 1.197
H13 0.858 4.282 3.089
H14 1.612 3.831 1.446
H15 -0.017 3.551 1.757
H16 0.726 2.155 -0.484
H17 1.974 -0.366 -0.846
H18 0.945 -1.860 -2.466
H19 -0.763 -3.171 -3.144
H20 -3.062 -2.864 -2.503
H21 -3.383 -1.414 -0.368
H22 -1.524 -0.008 0.590
H23 2.540 -0.743 1.359
H24 0.517 -0.966 1.516

Forces:
C1 2804 -873 5361
S2 -51 604 -2372
C3 434 -1160 1983
C4 1653 1460 -1472
C5 -1 -3111 -57
C6 -431 2886 1480
C7 1430 290 -74
C8 -8461 6172 9403
C9 11623 5892 3528
C10 -13376 -10327 -7081
C11 11139 4019 2124
C12 1394 4064 -1120
H13 170 -336 -1630
H14 1382 506 -840
H15 -4341 -145 -1922
H16 -805 -351 732
H17 -271 909 -572
H18 721 195 285
H19 2297 -7199 -7582
H20 -4967 -2167 -2417
H21 633 876 471
H22 -80 304 169
H23 -2542 -422 143
H24 -357 -2084 1462

Bond to hydrogen, length, relaxed length, force on H away from its neighbour:
C1–H13 1.137 1.087 -1534
C1–H14 1.039 1.087 1645
C1–H15 0.982 1.087 4742
C4–H16 1.105 1.079 -720
C5–H17 1.097 1.091 -169
C7–H18 1.075 1.083 480
C8–H19 0.904 1.082 10684
C9–H20 0.964 1.081 5760
C10–H21 1.105 1.081 -513
C11–H22 1.071 1.082 324
C12–H23 1.166 1.089 -2373
C12–H24 1.042 1.089 1634

CC[C@H](Br)C(C)=O:

Energy above the relaxed shape: 5439 meV

Positions:
C1 1.694 -1.097 0.631
C2 0.633 -0.322 1.429
C3 -0.133 0.621 0.547
Br4 -1.159 2.143 1.470
C5 -0.897 0.092 -0.426
C6 -1.349 0.747 -1.605
O7 -1.397 -1.280 -0.515
H8 2.241 -0.681 0.142
H9 2.091 -1.920 1.095
H10 1.064 -1.973 -0.160
H11 1.099 0.251 2.129
H12 -0.060 -1.043 1.832
H13 0.578 1.214 0.039
H14 -1.662 1.864 -1.594
H15 -0.606 0.887 -2.417
H16 -2.121 0.350 -2.182

Forces:
C1 -14631 -10401 5978
C2 -792 -1813 -1860
C3 2724 1866 3429
Br4 420 -1062 -219
C5 -6978 -9978 -4337
C6 308 5151 -2902
O7 3186 6642 1746
H8 11217 8876 -9777
H9 1504 -1193 2195
H10 1360 3078 1643
H11 1155 1353 2365
H12 -81 -54 547
H13 889 1029 -521
H14 523 -1468 1031
H15 594 -500 714
H16 -1397 -1525 -32

Bond to hydrogen, length, relaxed length, force on H away from its neighbour:
C1–H8 0.843 1.090 17321
C1–H9 1.025 1.089 2535
C1–H10 1.338 1.088 -3627
C2–H11 1.018 1.089 2918
C2–H12 1.078 1.088 293
C3–H13 1.056 1.089 1427
C6–H14 1.160 1.089 -1545
C6–H15 1.110 1.092 -188
C6–H16 1.042 1.086 1633

S=C(Nc1ccccc1)Nc1ccc(Cl)cc1:

Energy above the relaxed shape: 5576 meV

Positions:
S1 -1.041 2.737 1.570
C2 -0.140 1.457 0.920
N3 1.281 1.541 1.158
C4 2.143 0.446 0.685
C5 3.456 0.757 0.121
C6 4.367 -0.086 -0.094
C7 4.124 -1.599 0.072
C8 2.902 -1.719 0.667
C9 1.870 -0.799 0.996
N10 -0.524 0.471 0.051
C11 -1.920 0.222 -0.291
C12 -2.901 0.381 0.590
C13 -4.306 0.069 -0.096
C14 -4.399 -0.481 -1.267
Cl15 -6.002 -0.900 -1.847
C16 -3.335 -0.709 -2.014
C17 -2.016 -0.363 -1.485
H18 1.560 2.367 1.582
H19 3.416 1.939 -0.061
H20 5.334 0.347 -0.769
H21 4.853 -2.217 -0.145
H22 2.858 -2.838 0.889
H23 1.129 -1.085 1.503
H24 0.061 -0.187 -0.288
H25 -2.851 0.793 1.565
H26 -5.155 0.066 0.759
H27 -3.408 -1.067 -2.973
H28 -1.183 -0.315 -2.335

Forces:
S1 288 -1083 -453
C2 2338 1236 -56
N3 -2524 -4222 -2731
C4 1260 4181 928
C5 -6865 7628 1507
C6 7225 -5041 -4482
C7 -3533 9360 1252
C8 676 -5370 106
C9 6287 -785 -3380
N10 -3575 3410 2429
C11 4607 558 1875
C12 -6234 -712 -2605
C13 1873 2060 9839
C14 -3445 -905 -1401
Cl15 201 -34 -115
C16 5476 649 455
C17 -2093 -1204 -6620
H18 842 1459 752
H19 1110 -2701 61
H20 -2398 -1469 2278
H21 2958 -3411 -781
H22 -1310 1447 209
H23 -5762 -2221 3752
H24 2525 -2023 -1056
H25 53 141 497
H26 1688 256 -2671
H27 -113 -862 -2029
H28 -1559 -343 2439

Bond to hydrogen, length, relaxed length, force on H away from its neighbour:
N3–H18 0.969 1.006 1814
C5–H19 1.197 1.081 -2714
C6–H20 1.256 1.080 -3576
C7–H21 0.980 1.080 4524
C8–H22 1.142 1.080 -1327
C9–H23 0.942 1.081 7224
N10–H24 0.943 1.008 3356
C12–H25 1.060 1.077 515
C13–H26 1.205 1.080 -3085
C16–H27 1.026 1.080 2205
C17–H28 1.191 1.083 -2845